**Geometry of CC(C)(C)[C@H]1CCC[C@@H](S)C1, C10H20S (computed, isolated molecules, Å, at the energy minimum)**

31
C10H20S
H 1.5460 -2.2895 2.6851
C -0.5584 0.8523 -1.2735
C -0.0262 -0.2609 -0.3350
H -0.2919 1.4759 -3.3254
S -1.2021 -1.5989 3.4325
H 0.1036 -0.2208 -3.0449
H -1.8295 -0.3952 0.8797
H 3.0341 -1.3123 0.9235
H -0.2314 -1.2098 -0.8507
H 1.7780 -2.3093 0.2125
H -2.6546 0.7810 -0.6496
H 0.6878 2.4666 -0.4983
H -0.7392 2.9995 -1.3802
H 1.7324 0.7295 0.4272
H 2.0261 -0.1978 -1.0342
C -0.2776 -1.4842 1.8710
H 1.2192 1.0505 -2.5332
C -0.3643 2.2489 -0.6824
C 1.4837 -0.2020 -0.0899
H -0.5282 -2.4212 1.3644
C -0.7525 -0.3152 1.0143
H -2.3979 1.3441 -2.2950
C 1.9579 -1.3780 0.7578
H 1.4608 -0.5346 2.6757
H -0.5649 0.6090 1.5699
C 1.2266 -1.4318 2.0938
C -2.0492 0.6351 -1.5429
H -0.8121 -0.4119 3.9140
C 0.1672 0.7826 -2.6193
H -0.9085 2.3708 0.2541
H -2.2347 -0.3724 -1.9207

Rotational constants (GHz): 1.527, 0.558, 0.462